Relaxed molecules: calculated positions (Å); atoms in the order of the SMILES, hydrogens last

atom  x (Å)   y (Å)   z (Å)
C1    1.091   2.101   1.383
C2    0.623   0.877   1.143
C3    -0.807  0.476   1.422
O4    -0.918  -0.843  1.909
C5    1.495   -0.196  0.565
O6    0.762   -0.970  -0.392
C7    0.510   -0.373  -1.555
C8    -0.565  -0.686  -2.301
C9    -1.650  -1.562  -1.860
O10   -1.814  -1.983  -0.729
H11   2.102   2.382   1.118
H12   0.477   2.853   1.859
H13   -1.392  0.589   0.504
H14   -1.229  1.152   2.166
H15   -1.069  -1.413  1.144
H16   2.393   0.222   0.105
H17   1.777   -0.913  1.331
H18   1.243   0.358   -1.890
H19   -0.645  -0.249  -3.284
H20   -2.383  -1.815  -2.642

Bonds of each atom but hydrogen, with their lengths:
C1: C2 1.332, H11 1.082, H12 1.081
C2: C1 1.332, C3 1.511, C5 1.499
C3: C2 1.511, O4 1.410, H13 1.094, H14 1.090
O4: C3 1.410, H15 0.966
C5: C2 1.499, O6 1.433, H16 1.092, H17 1.086
O6: C5 1.433, C7 1.331
C7: O6 1.331, C8 1.345, H18 1.088
C8: C7 1.345, C9 1.463, H19 1.079
C9: C8 1.463, O10 1.218, H20 1.101
O10: C9 1.218

Double bonds: C1=C2, C7=C8, C9=O10

C7=C8 Z: O6 and C9 on the same side

SMILES: C=C(CO)CO/C=C\C=O

atom  x (Å)   y (Å)   z (Å)
C1    0.921   3.225   0.206
C2    0.616   1.756   0.155
C3    1.379   0.843   0.887
C4    1.080   -0.510  0.868
C5    0.007   -0.985  0.112
C6    -0.256  -2.447  0.108
O7    0.453   -3.228  0.708
C8    -1.430  -2.990  -0.690
Cl9   -2.973  -2.518  0.070
C10   -0.757  -0.080  -0.625
C11   -0.451  1.274   -0.603
H12   0.380   3.698   1.027
H13   0.626   3.721   -0.716
H14   1.983   3.399   0.368
H15   2.214   1.199   1.474
H16   1.671   -1.219  1.430
H17   -1.375  -4.072  -0.680
H18   -1.438  -2.615  -1.710
H19   -1.600  -0.420  -1.210
H20   -1.049  1.967   -1.179

Bonds of each atom but hydrogen, with their lengths:
C1: C2 1.501, H12 1.091, H13 1.088, H14 1.088
C2: C1 1.501, C3 1.397, C11 1.395
C3: C2 1.397, C4 1.386, H15 1.081
C4: C3 1.386, C5 1.396, H16 1.081
C5: C4 1.396, C6 1.485, C10 1.395
C6: C5 1.485, O7 1.214, C8 1.520
O7: C6 1.214
C8: C6 1.520, Cl9 1.784, H17 1.083, H18 1.087
Cl9: C8 1.784
C10: C5 1.395, C11 1.388, H19 1.081
C11: C2 1.395, C10 1.388, H20 1.081

Double bond: C6=O7
Aromatic bonds: C2:C3, C2:C11, C3:C4, C4:C5, C5:C10, C10:C11

SMILES: Cc1ccc(C(=O)CCl)cc1